**Computed bond dissociation enthalpy by substituent (gas phase, 298.15 K, machine-learned potential, ±0.5 kcal/mol)**

substituent: molecule; product; bond dissociation enthalpy (kcal/mol)
- propynyl: C#CCCSCC#CC; C#CCC[S] + [CH2]C#CC; 61.8
- 2-oxopropyl: C#CCCSCCC(C)=O; C#CCC[S] + [CH2]CC(C)=O; 73.5
- H: C#CCCSC; C#CCC[S] + [CH3]; 73.5
- cyclopropyl: C#CCCSCC1CC1; C#CCC[S] + [CH2]C1CC1; 71.4
- trifluoromethoxy: C#CCCSCOC(F)(F)F; C#CCC[S] + [CH2]OC(F)(F)F; 73.0